## Enthalpies of isomers (calculated, gas phase, 298.15 K, from a machine-learned potential, ±0.012 eV)

### C15H32N3OPSSi

isomer	enthalpy above the lowest of these (eV)
C[C@@H]1CCSC[C@H]1C(=O)N([C@@H]1C[C@H](P(C)C)NN1)[Si](C)(C)C	0.000
C[C@@H]1CCSC[C@@H]1C(=O)N([C@H]1C[C@@H](P(C)C)NN1)[Si](C)(C)C	0.003
C[C@@H]1CCSC[C@@H]1C(=O)N([C@@H]1C[C@@H](P(C)C)NN1)[Si](C)(C)C	0.115

### C12H22O

isomer	enthalpy above the lowest of these (eV)
C=C[C@@H](CC)OC/C=C/C(C)(C)C	0.000
C=C[C@@H](CC)OC/C=C\C(C)(C)C	0.217